**Dissociation curves (computed, isolated molecules, molecules kept rigid in the shapes that they have in contact, zero with the same shapes far apart, ±0.4 kJ/mol)**

**O=NCCCl and C1CCOC1 (tetrahydrofuran), Cl···C**

distance (Å)	interaction energy (kJ/mol)
3.32	-10.2
3.52	-20.6
3.72	-22.9
3.92	-21.6
4.12	-19.0
4.42	-14.6
4.72	-10.9
5.22	-6.5
5.72	-4.1
6.72	-1.8
7.72	-1.0
9.72	-0.3

**Clc1cc[nH]n1 and CCl (chloromethane), H···Cl**

distance (Å)	interaction energy (kJ/mol)
2.03	-9.3
2.23	-22.8
2.43	-25.7
2.63	-24.2
2.83	-21.0
3.13	-16.1
3.43	-12.1
3.93	-7.6
4.43	-4.9
5.43	-2.4
6.43	-1.4
8.43	-0.6

**CNC(=O)C[SiH3] and Fc1ccccc1 (fluorobenzene), N···C**

distance (Å)	interaction energy (kJ/mol)
2.86	-10.1
3.06	-20.2
3.26	-22.5
3.46	-21.2
3.66	-18.7
3.96	-14.6
4.26	-11.1
4.76	-6.9
5.26	-4.3
6.26	-2.0
7.26	-1.0
9.26	-0.3

**C[NH3+] (methylammonium) and CS (methanethiol), H···S**

distance (Å)	interaction energy (kJ/mol)
1.80	-41.7
2.00	-62.3
2.20	-67.0
2.40	-64.2
2.60	-58.2
2.90	-48.0
3.20	-38.8
3.70	-27.2
4.20	-19.6
5.20	-11.2
6.20	-6.6
8.20	-3.4

**FC1=NCCO1 and C#N (hydrogen cyanide), N···H**

distance (Å)	interaction energy (kJ/mol)
1.72	-13.0
1.92	-24.0
2.12	-26.5
2.32	-25.1
2.52	-22.4
2.82	-17.8
3.12	-13.9
3.62	-9.3
4.12	-6.4
5.12	-3.4
6.12	-2.0
8.12	-1.0

**O=CC[P@@H]O and C1CCOC1 (tetrahydrofuran), C···O**

distance (Å)	interaction energy (kJ/mol)
2.36	-11.4
2.56	-21.3
2.76	-23.5
2.96	-22.2
3.16	-19.4
3.46	-15.0
3.76	-11.2
4.26	-7.0
4.76	-4.5
5.76	-2.0
6.76	-1.1
8.76	-0.4